## Proton affinities of C=COCOC(C)=O, computed (isolated molecules, 298.15 K, ±0.5 kcal/mol)

| ion formed | atom | proton affinity (kcal/mol) |
| --- | --- | --- |
| C=COC[OH+]C(C)=O | O | 179.4 |